Computed positions (Å), a relaxed molecule. Atoms in the order of the SMILES, hydrogens last

CC[C@@H](S)Br

atom x y z
C1 -1.357 -0.876 -0.264
C2 -0.056 -0.549 0.452
C3 0.614 0.711 -0.066
S4 2.008 1.111 0.996
Br5 1.170 0.475 -1.934
H6 -1.187 -1.045 -1.325
H7 -1.804 -1.774 0.157
H8 -2.074 -0.061 -0.159
H9 0.649 -1.377 0.371
H10 -0.251 -0.392 1.516
H11 -0.081 1.544 -0.105
H12 2.368 2.231 0.361

C3 [C@@H]: H11, S4, Br5 clockwise seen from C2